One bond to hydrogen stretched or pressed: calculated positions (Å) and forces (eV/Å, ±0.009); atoms in the order of the SMILES, hydrogens last

molecule                     bond    relaxed length (Å)  length (Å)  force on H, away from its neighbour (eV/Å)  energy above the relaxed shape (eV)
COC/C=C/C=C\C=C\c1ccc(F)cc1  C1–H18  1.094               1.423       -4.227                                      0.948

COC/C=C/C=C\C=C\c1ccc(F)cc1:

atom x y z Fx Fy Fz
C1 -3.923 -1.584 2.897 0.768 -1.031 2.920
O2 -2.874 -0.700 2.584 -0.387 -0.464 0.343
C3 -2.812 0.364 3.500 0.003 0.139 0.032
C4 -1.692 1.288 3.162 0.004 -0.016 -0.037
C5 -0.867 1.133 2.118 0.001 0.011 0.002
C6 0.209 2.061 1.833 -0.010 -0.033 -0.016
C7 1.072 1.983 0.796 0.019 0.005 -0.009
C8 1.082 0.963 -0.227 -0.031 -0.011 0.020
C9 1.967 0.966 -1.241 0.034 0.024 -0.020
C10 2.060 -0.011 -2.325 0.011 0.005 0.005
C11 2.964 0.222 -3.367 -0.021 -0.016 0.005
C12 3.094 -0.664 -4.429 -0.003 0.004 -0.013
C13 2.305 -1.798 -4.437 -0.005 0.006 0.024
F14 2.420 -2.666 -5.455 0.002 -0.010 -0.017
C15 1.400 -2.073 -3.425 0.015 0.022 0.013
C16 1.284 -1.176 -2.373 -0.003 -0.016 -0.013
H17 -4.891 -1.074 2.869 0.090 -0.093 0.350
H18 -3.747 -2.155 4.188 -0.577 1.687 -3.833
H19 -3.915 -2.374 2.153 0.104 -0.154 0.242
H20 -2.677 -0.024 4.520 -0.010 -0.059 -0.025
H21 -3.762 0.918 3.499 0.002 -0.014 0.006
H22 -1.566 2.134 3.829 -0.005 -0.008 0.001
H23 -1.018 0.280 1.470 0.006 0.009 0.005
H24 0.318 2.888 2.524 0.007 0.024 0.015
H25 1.831 2.752 0.708 -0.008 -0.002 0.000
H26 0.338 0.179 -0.166 0.001 -0.001 -0.002
H27 2.690 1.775 -1.281 -0.011 -0.010 -0.002
H28 3.572 1.115 -3.347 0.014 0.016 0.005
H29 3.788 -0.485 -5.236 -0.003 -0.010 0.006
H30 0.809 -2.975 -3.467 -0.006 -0.003 -0.001
H31 0.586 -1.395 -1.578 0.001 -0.001 -0.005